(LiBr)8 clusters (±0.5 kcal/mol), computed

| isomer | shape | neighbours per atom | relative energy (kcal/mol) |
| --- | --- | --- | --- |
| A | long | 3.5 | 0 |
| B | compact | 3.0 | 1 |
| C | compact | 3.1 | 5 |
| D | compact | 3.0 | 6 |

Isomer A (Å):
16
Li8Br8
Li      0.379      1.786     -0.896
Br      1.045     -2.359      2.875
Br      0.537      1.215      1.556
Li      0.896      0.715     -3.798
Li     -1.366     -2.471      2.509
Li     -1.591      2.141     -3.308
Li      0.127     -0.193      3.527
Br     -1.604     -2.040      0.103
Li     -1.253     -0.704     -2.010
Br     -2.220      1.520     -1.016
Br     -1.346     -0.017     -4.424
Li      0.826     -1.226      0.647
Li     -1.896      0.327      1.186
Br      1.341     -0.511     -1.716
Br     -2.299     -0.462      3.538
Br      0.669      3.029     -3.058

Neighbours:
Br: 4 with 3 Li, 4 with 4 Li
Li: 4 with 4 Br, 4 with 3 Br

Isomer B (Å):
atom,x,y,z
Br,2.199,-1.279,-2.258
Li,2.550,1.566,1.561
Li,-3.086,-0.675,-0.973
Br,3.988,-0.320,1.016
Li,2.391,-1.908,0.109
Br,-3.306,-1.230,1.373
Br,0.228,1.656,2.335
Li,3.317,0.614,-1.185
Br,-2.148,-2.677,-2.050
Br,2.459,2.813,-0.596
Li,-1.016,-0.338,1.670
Li,-1.903,-2.983,0.353
Br,-1.311,0.971,-1.337
Li,-0.213,-1.150,-2.038
Br,0.303,-2.407,1.206
Li,0.153,2.368,-0.002

Neighbours:
Br: 8 with 3 Li
Li: 8 with 3 Br

Isomer C (Å):
Li -2.187 0.823 3.083
Br 1.636 0.484 0.498
Li -2.367 2.654 -0.083
Br -2.245 0.656 -1.603
Li -0.142 -0.370 -1.039
Br 0.506 -2.744 -1.191
Li 2.243 -1.914 0.327
Br 0.009 1.370 3.893
Br -1.849 -1.475 1.924
Li 0.633 -0.636 2.639
Br -0.525 4.002 0.473
Li -3.315 -0.185 0.378
Br 1.715 -2.859 2.496
Li 0.661 2.474 1.781
Br -3.911 1.758 1.689
Li -0.250 -3.181 1.085

Neighbours:
Br: 5 with 3 Li, 2 with 4 Li, 1 with 2 Li
Li: 7 with 3 Br, 1 with 4 Br

NaBO2 clusters (machine-learned potential, ±0.05 eV)

| isomer | shape | neighbours per atom | relative energy (eV) |
| --- | --- | --- | --- |
| A | straight | 1.5 | 0.0 |
| B | flat | 2.0 | 0.1 |
| C | flat | 2.0 | 6.1 |
| D | long | 2.5 | 6.5 |
| E | flat | 2.5 | 6.6 |
| F | straight | 1.5 | 7.2 |

Isomer A (Å):
O (1.39, -0.23, -2.20); Na (-1.40, 2.43, 0.15); O (-0.17, 1.26, -0.90); B (0.63, 0.50, -1.56)

Neighbours:
B: 1 with 2 O
Na: 1 with 1 O
O: 1 with 1 B, 1 with 1 B and 1 Na

Isomer B (Å):
atom,x,y,z
B,0.749,1.646,1.073
Na,2.309,1.476,-0.549
O,0.272,0.690,0.408
O,1.528,2.570,1.426

Neighbours:
B: 1 with 2 O
Na: 1 with 2 O
O: 2 with 1 B and 1 Na

Isomer C (Å):
4
BNaO2
O      -1.263      0.231     -0.486
B       0.023      0.161      0.009
O      -0.051     -0.509     -1.194
Na      1.493      0.811      1.845

Neighbours:
B: 1 with 1 Na and 2 O
Na: 1 with 1 B
O: 2 with 1 B and 1 O